## Tautomers, computed (isolated molecules, 298.15 K, machine-learned potential, ±1.4 kJ/mol)

{"tautomer_a": "CCCCC=S", "tautomer_b": "CCCC=CS", "delta_h_a_to_b_kj_per_mol": -6, "delta_g_a_to_b_kj_per_mol": -7}
{"tautomer_a": "NCN=C(O)CS", "tautomer_b": "NCNC(=O)CS", "delta_h_a_to_b_kj_per_mol": -55, "delta_g_a_to_b_kj_per_mol": -57}
{"tautomer_a": "NCNC(O)=CS", "tautomer_b": "NCNC(=O)CS", "delta_h_a_to_b_kj_per_mol": -85, "delta_g_a_to_b_kj_per_mol": -89}
{"tautomer_a": "NCNC(O)C=S", "tautomer_b": "NCNC(=O)CS", "delta_h_a_to_b_kj_per_mol": -126, "delta_g_a_to_b_kj_per_mol": -128}
{"tautomer_a": "CSNC(O)=NS(C)=O", "tautomer_b": "CSNC(=O)NS(C)=O", "delta_h_a_to_b_kj_per_mol": -22, "delta_g_a_to_b_kj_per_mol": -22}
{"tautomer_a": "CSN=C(O)NS(C)=O", "tautomer_b": "CSNC(=O)NS(C)=O", "delta_h_a_to_b_kj_per_mol": -61, "delta_g_a_to_b_kj_per_mol": -59}
{"tautomer_a": "NCOC(O)=CCl", "tautomer_b": "NCOC(=O)CCl", "delta_h_a_to_b_kj_per_mol": -92, "delta_g_a_to_b_kj_per_mol": -94}
{"tautomer_a": "C#CC(=O)C(=O)C(=C)O", "tautomer_b": "C#CC(=O)C(=O)C(C)=O", "delta_h_a_to_b_kj_per_mol": -11, "delta_g_a_to_b_kj_per_mol": -17}
{"tautomer_a": "O=C([SiH3])C(O)=S", "tautomer_b": "O=C([SiH3])C(=O)S", "delta_h_a_to_b_kj_per_mol": -12, "delta_g_a_to_b_kj_per_mol": -15}